**Calculated reaction energies (gas phase, 298.15 K, machine-learned potential, ±3 kJ/mol)**

reaction,type,ΔH (kJ/mol),Gibbs energy of reaction (kJ/mol)
CN=C(C)C1CC(Br)CO1 + water (O) = CC(=O)C1CC(Br)CO1 + methylamine (CN),reverse of the imine formation with methylamine,2,0
COC(C)(O)C1CC(Br)CO1 = CC(=O)C1CC(Br)CO1 + methanol (CO),reverse of the addition of methanol to the carbonyl group,40,-14
CC(O)C1CC(Br)CO1 = CC(=O)C1CC(Br)CO1 + hydrogen ([H][H]),reverse of the hydrogenation of the C=O bond,72,34
CC(=NO)C1CC(Br)CO1 + water (O) = CC(=O)C1CC(Br)CO1 + hydroxylamine (NO),reverse of the oxime formation,44,36
CC(O)(O)C1CC(Br)CO1 = CC(=O)C1CC(Br)CO1 + water (O),reverse of the hydration of the carbonyl group,34,-16
CC(=O)C1C=CCO1 + hydrogen bromide (Br) = CC(=O)C1CC(Br)CO1,reverse of the loss of hydrogen bromide,-68,-20
CC(O)(C#N)C1CC(Br)CO1 = CC(=O)C1CC(Br)CO1 + hydrogen cyanide (C#N),reverse of the addition of hydrogen cyanide to the carbonyl group,56,7
ethane (CC) + O=CC1CC(Br)CO1 = CC(=O)C1CC(Br)CO1 + methane (C),reverse of the exchange of groups with methane,-45,-41